# Deprotonation enthalpies of Cc1ncc(NS(=O)(=O)C2CCCCCC2)cc1Oc1nnn[nH]1 (computed, gas phase, 298.15 K, ±0.03 eV)

ion formed                                    atom  deprotonation enthalpy (eV)
Cc1ncc(NS(=O)(=O)C2CCCCCC2)cc1Oc1nnn[n-]1     N     13.681
Cc1ncc([N-]S(=O)(=O)C2CCCCCC2)cc1Oc1nnn[nH]1  N     14.025
Cc1ncc(NS(=O)(=O)[C-]2CCCCCC2)cc1Oc1nnn[nH]1  C     15.160